Computed conformers (isolated molecules, atoms numbered as in the SMILES, hydrogens last, ±0.4 kJ/mol)

**C=C(/C=C\C(N)=O)C(=O)O**

conformer,shape,energy above the lowest (kJ/mol)
1,C1-C2-C3-C4 -147°; C3-C4-C5-N6 -154°; C4-C5-N6-H15 170°; C1-C2-C8-O9 -148°; C2-C8-O10-H17 -178°,0.0
2,C1-C2-C3-C4 -8°; C3-C4-C5-N6 -175°; C4-C5-N6-H15 177°; C1-C2-C8-O9 -177°; C2-C8-O10-H17 -180°,1.5
3,C1-C2-C3-C4 -38°; C3-C4-C5-N6 -72°; C4-C5-N6-H15 6°; C1-C2-C8-O9 -175°; C2-C8-O10-H17 -179°,1.5
4,C1-C2-C3-C4 86°; C3-C4-C5-N6 52°; C4-C5-N6-H15 176°; C1-C2-C8-O9 -157°; C2-C8-O10-H17 -177°; hydrogen bond N6-H···O9 2.13 Å,3.2
5,C1-C2-C3-C4 143°; C3-C4-C5-N6 -39°; C4-C5-N6-H15 -174°; C1-C2-C8-O9 -25°; C2-C8-O10-H17 180°,5.1

17
C=C(/C=C\C(N)=O)C(=O)O conformer 1, 0.0 kJ/mol
C -0.9432 -1.1655 -2.1559
C -0.6265 -0.4061 -1.0997
C 0.4561 0.5840 -1.1707
C 1.2696 0.9475 -0.1725
C 1.2580 0.3094 1.1708
N 1.7049 1.1078 2.1825
O 0.9363 -0.8514 1.3485
C -1.4680 -0.4597 0.1304
O -1.6498 0.4741 0.8696
O -2.0743 -1.6473 0.2967
H -0.3949 -1.0741 -3.0832
H -1.7408 -1.8895 -2.1026
H 0.5992 1.0509 -2.1375
H 2.0088 1.7186 -0.3474
H 1.5697 0.7572 3.1143
H 1.7008 2.1032 2.0598
H -2.6059 -1.5592 1.0970

17
C=C(/C=C\C(N)=O)C(=O)O conformer 2, 1.5 kJ/mol
C 1.7859 -0.3746 0.1103
C 0.6540 -0.9502 -0.3306
C -0.6855 -0.3633 -0.4279
C -1.2358 0.7976 -0.0232
C -0.6530 1.9487 0.7062
N -1.5771 2.8948 1.0338
O 0.5230 2.0946 0.9977
C 0.7017 -2.3588 -0.8279
O -0.2373 -2.9528 -1.2991
O 1.9141 -2.9342 -0.7067
H 2.7029 -0.9431 0.1080
H 1.7825 0.6426 0.4645
H -1.3753 -1.0332 -0.9254
H -2.2889 0.9069 -0.2548
H -1.2681 3.6846 1.5687
H -2.5554 2.7658 0.8683
H 1.8123 -3.8253 -1.0618

17
C=C(/C=C\C(N)=O)C(=O)O conformer 3, 1.5 kJ/mol
C -0.5627 -1.4218 -0.3776
C -0.9396 -0.1713 -0.0758
C -0.3633 1.0337 -0.6916
C 0.9236 1.2039 -1.0120
C 2.0164 0.2116 -0.7655
N 2.3833 0.0684 0.5320
O 2.5537 -0.3895 -1.6769
C -2.0503 0.0820 0.8790
O -2.4880 1.1785 1.1246
O -2.5360 -1.0346 1.4563
H -1.0325 -2.2676 0.0995
H 0.2055 -1.6061 -1.1156
H -1.0615 1.8330 -0.9009
H 1.2316 2.0983 -1.5371
H 1.8817 0.5333 1.2634
H 3.0855 -0.6115 0.7601
H -3.2472 -0.7403 2.0381

17
C=C(/C=C\C(N)=O)C(=O)O conformer 4, 3.2 kJ/mol
C 0.1521 -0.4485 1.9808
C -0.3589 -0.6236 0.7582
C -1.3692 0.2971 0.1789
C -1.1108 1.4250 -0.4845
C 0.2502 1.9531 -0.8016
N 1.0843 1.0752 -1.4088
O 0.5574 3.0998 -0.5303
C 0.0898 -1.7586 -0.0876
O 0.0053 -1.7740 -1.2940
O 0.6309 -2.7724 0.6070
H 0.8698 -1.1437 2.3887
H -0.1358 0.4051 2.5769
H -2.4047 0.0313 0.3589
H -1.9251 2.0697 -0.7856
H 1.9897 1.4062 -1.6882
H 0.7527 0.1782 -1.7219
H 0.9224 -3.4199 -0.0470

**C=C(/C=C/C(N)=O)C(C)(C)C**

conformer,shape,energy above the lowest (kJ/mol)
1,C1-C2-C3-C4 38°; C3-C4-C5-N6 179°; C4-C5-N6-H16 -3°; C1-C2-C8-C9 -127°,0.0
2,C1-C2-C3-C4 39°; C3-C4-C5-N6 180°; C4-C5-N6-H16 11°; C1-C2-C8-C9 -6°,0.0
3,C1-C2-C3-C4 -179°; C3-C4-C5-N6 -180°; C4-C5-N6-H16 -1°; C1-C2-C8-C9 118°,3.4
4,C1-C2-C3-C4 -39°; C3-C4-C5-N6 -21°; C4-C5-N6-H16 -25°; C1-C2-C8-C9 -116°,6.4

**C=C(/C=C/C(N)=O)c1ccc(OC)cc1**

conformer,shape,energy above the lowest (kJ/mol)
1,C1-C2-C3-C4 171°; C3-C4-C5-N6 179°; C4-C5-N6-H20 178°; C1-C2-C8-C9 -52°; C10-C11-O12-C13 0°,0.0
2,C1-C2-C3-C4 170°; C3-C4-C5-N6 178°; C4-C5-N6-H20 -11°; C1-C2-C8-C9 -51°; C10-C11-O12-C13 179°,0.4
3,C1-C2-C3-C4 -170°; C3-C4-C5-N6 -21°; C4-C5-N6-H20 -25°; C1-C2-C8-C9 -128°; C10-C11-O12-C13 1°,6.9
4,C1-C2-C3-C4 -40°; C3-C4-C5-N6 -178°; C4-C5-N6-H20 177°; C1-C2-C8-C9 -28°; C10-C11-O12-C13 180°,7.3

**C=C(/C=C/C)C(C)=O**

conformer,shape,energy above the lowest (kJ/mol)
1,C1-C2-C3-C4 -33°; C1-C2-C6-C7 5°,0.0
2,C1-C2-C3-C4 176°; C1-C2-C6-C7 -9°,0.6
3,C1-C2-C3-C4 41°; C1-C2-C6-C7 -177°,6.4
4,C1-C2-C3-C4 165°; C1-C2-C6-C7 136°,8.6

18
C=C(/C=C/C)C(C)=O conformer 1, 0.0 kJ/mol
C -1.6353 -0.4805 -0.2146
C -0.4134 -0.3040 0.3122
C 0.4953 0.7764 -0.0970
C 0.5544 1.2784 -1.3340
C 1.4713 2.3830 -1.7468
C 0.0863 -1.2026 1.4002
C -0.7535 -2.3803 1.8301
O 1.1549 -0.9757 1.9329
H -2.0249 0.2050 -0.9539
H -2.2710 -1.3002 0.0836
H 1.1771 1.1365 0.6632
H -0.0838 0.8570 -2.1046
H 2.1529 2.0511 -2.5311
H 0.9082 3.2254 -2.1505
H 2.0618 2.7373 -0.9043
H -1.7054 -2.0431 2.2389
H -0.2079 -2.9296 2.5901
H -0.9669 -3.0341 0.9857

18
C=C(/C=C/C)C(C)=O conformer 2, 0.6 kJ/mol
C -2.0258 -0.4196 -0.2725
C -0.6907 -0.2547 -0.2115
C -0.1503 0.9037 0.5063
C 1.1291 1.2132 0.7530
C 1.5313 2.4245 1.5292
C 0.1960 -1.2492 -0.8982
C -0.4254 -2.5090 -1.4582
O 1.3897 -1.0596 -1.0210
H -2.6883 0.2973 0.1928
H -2.4835 -1.2520 -0.7833
H -0.9160 1.5703 0.8941
H 1.9144 0.5734 0.3794
H 2.1954 3.0579 0.9398
H 2.0808 2.1418 2.4282
H 0.6659 3.0148 1.8264
H -1.1155 -2.2705 -2.2671
H -0.9808 -3.0491 -0.6934
H 0.3739 -3.1333 -1.8439

18
C=C(/C=C/C)C(C)=O conformer 3, 6.4 kJ/mol
C -1.1892 1.2720 -1.4404
C -0.8688 0.2427 -0.6445
C 0.5110 -0.0269 -0.2080
C 1.3743 0.9188 0.1755
C 2.7889 0.6513 0.5737
C -1.9802 -0.6615 -0.1808
C -1.6258 -1.7778 0.7669
O -3.1242 -0.4887 -0.5457
H -2.2221 1.4416 -1.7070
H -0.4283 1.9306 -1.8334
H 0.8388 -1.0612 -0.1954
H 1.0340 1.9486 0.2121
H 3.0228 -0.4089 0.4967
H 2.9759 0.9727 1.5988
H 3.4820 1.2018 -0.0635
H -0.9319 -2.4732 0.2940
H -2.5307 -2.3040 1.0517
H -1.1264 -1.3778 1.6492

18
C=C(/C=C/C)C(C)=O conformer 4, 8.6 kJ/mol
C -0.5417 -2.4193 -0.6459
C -0.1555 -1.2391 -0.1370
C -0.7738 0.0124 -0.5721
C -0.6831 1.1966 0.0449
C -1.3850 2.4309 -0.4176
C 0.9683 -1.2704 0.8608
C 2.0753 -0.2469 0.7466
O 1.0238 -2.1425 1.7020
H -0.0891 -3.3383 -0.3047
H -1.3110 -2.4734 -1.4037
H -1.4028 -0.0639 -1.4537
H -0.0857 1.2873 0.9448
H -2.0774 2.7912 0.3442
H -1.9477 2.2428 -1.3300
H -0.6764 3.2372 -0.6101
H 2.0555 0.2854 -0.2000
H 3.0225 -0.7653 0.8739
H 1.9838 0.4752 1.5577

**C=C(/C=C\C)C(C)=O**

conformer,shape,energy above the lowest (kJ/mol)
1,C1-C2-C3-C4 -41°; C1-C2-C6-C7 4°,0.0
2,C1-C2-C3-C4 -47°; C1-C2-C6-C7 -179°,4.2
3,C1-C2-C3-C4 -136°; C1-C2-C6-C7 14°,6.9
4,C1-C2-C3-C4 136°; C1-C2-C6-C7 142°,7.3

18
C=C(/C=C\C)C(C)=O conformer 1, 0.0 kJ/mol
C 1.2042 -0.6245 0.0514
C 0.0009 -0.2730 -0.4289
C -0.3804 1.1096 -0.7491
C -0.0905 2.2032 -0.0321
C 0.6423 2.2723 1.2704
C -1.0298 -1.3166 -0.7335
C -0.7391 -2.7612 -0.4078
O -2.0853 -0.9963 -1.2431
H 1.9773 0.1116 0.2141
H 1.4488 -1.6533 0.2694
H -0.9962 1.2229 -1.6310
H -0.4518 3.1480 -0.4211
H 0.6721 1.3075 1.7722
H 1.6714 2.6081 1.1276
H 0.1627 2.9935 1.9310
H -0.5043 -2.8818 0.6489
H -1.6163 -3.3492 -0.6563
H 0.1139 -3.1206 -0.9821

18
C=C(/C=C\C)C(C)=O conformer 2, 4.2 kJ/mol
C 0.5923 1.6589 -0.6848
C -0.1534 0.5517 -0.5701
C -0.6408 0.0342 0.7196
C 0.0821 -0.1138 1.8380
C 1.5414 0.1635 2.0101
C -0.5249 -0.1743 -1.8379
C -1.3826 -1.4062 -1.7149
O -0.1405 0.2174 -2.9199
H 0.8606 2.2465 0.1807
H 0.9166 1.9854 -1.6624
H -1.6818 -0.2644 0.7570
H -0.4364 -0.4929 2.7109
H 2.0097 -0.6337 2.5859
H 2.0516 0.2534 1.0539
H 1.7009 1.0905 2.5636
H -0.9311 -2.1168 -1.0232
H -1.5026 -1.8560 -2.6949
H -2.3611 -1.1433 -1.3115

18
C=C(/C=C\C)C(C)=O conformer 3, 6.9 kJ/mol
C -0.2594 -1.6161 -1.3297
C -0.2761 -0.4216 -0.7170
C 0.3472 0.7559 -1.3537
C 1.1246 1.6652 -0.7566
C 1.5518 1.6851 0.6748
C -1.0321 -0.2546 0.5671
C -1.4925 -1.4899 1.3057
O -1.2921 0.8514 0.9941
H -0.7283 -2.4884 -0.9004
H 0.2273 -1.7381 -2.2876
H 0.1694 0.8567 -2.4176
H 1.5046 2.4678 -1.3782
H 2.6096 1.9379 0.7465
H 1.3963 0.7269 1.1639
H 0.9904 2.4358 1.2313
H -2.2627 -2.0076 0.7343
H -1.9077 -1.1808 2.2593
H -0.6702 -2.1856 1.4638

18
C=C(/C=C\C)C(C)=O conformer 4, 7.3 kJ/mol
C 0.1794 -2.3657 0.6930
C 0.0117 -1.0630 0.4308
C 0.9257 -0.0392 0.9736
C 1.4300 0.9980 0.2941
C 1.1961 1.3166 -1.1478
C -1.2166 -0.6787 -0.3485
C -1.9162 0.5971 0.0454
O -1.6602 -1.4030 -1.2151
H -0.5114 -3.0936 0.2929
H 1.0037 -2.7132 1.3005
H 1.2442 -0.1799 1.9997
H 2.1053 1.6595 0.8243
H 2.1496 1.3727 -1.6739
H 0.7153 2.2896 -1.2639
H 0.5867 0.5673 -1.6484
H -2.0700 0.6196 1.1243
H -1.3060 1.4625 -0.2067
H -2.8674 0.6534 -0.4742

**C=C(/C=C\C)CC**

conformer,shape,energy above the lowest (kJ/mol)
1,C1-C2-C3-C4 46°; C1-C2-C6-C7 -116°,0.0
2,C1-C2-C3-C4 -46°; C1-C2-C6-C7 -1°,1.1
3,C1-C2-C3-C4 -42°; C1-C2-C6-C7 -105°,2.8
4,C1-C2-C3-C4 -171°; C1-C2-C6-C7 -103°,5.0
5,C1-C2-C3-C4 179°; C1-C2-C6-C7 -4°,5.1

19
C=C(/C=C\C)CC conformer 1, 0.0 kJ/mol
C 1.7729 0.5312 0.0556
C 0.4562 0.7483 -0.0455
C -0.3655 0.1865 -1.1317
C -0.3534 -1.0690 -1.5988
C 0.4831 -2.2062 -1.1055
C -0.2777 1.6175 0.9407
C -1.3050 0.8329 1.7531
H 2.3464 0.9717 0.8602
H 2.3057 -0.0652 -0.6710
H -1.0865 0.8738 -1.5640
H -1.0377 -1.2986 -2.4079
H 1.2806 -2.4420 -1.8127
H 0.9425 -1.9799 -0.1465
H -0.1254 -3.1046 -1.0025
H -0.7870 2.4164 0.3944
H 0.4422 2.0938 1.6066
H -1.8382 1.4857 2.4428
H -2.0366 0.3581 1.1005
H -0.8166 0.0497 2.3320

19
C=C(/C=C\C)CC conformer 2, 1.1 kJ/mol
C 0.0903 -0.6371 1.2620
C -0.3780 0.1034 0.2505
C -0.8167 -0.4928 -1.0238
C -0.1799 -1.4210 -1.7502
C 1.1382 -2.0597 -1.4473
C -0.5410 1.6003 0.3276
C -0.1631 2.2402 1.6520
H 0.1482 -1.7129 1.1805
H 0.4019 -0.1925 2.1958
H -1.7414 -0.0918 -1.4272
H -0.6568 -1.7345 -2.6721
H 1.6816 -1.5179 -0.6771
H 1.7502 -2.1029 -2.3480
H 1.0055 -3.0877 -1.1045
H 0.0456 2.0469 -0.4802
H -1.5830 1.8347 0.0903
H 0.8881 2.0759 1.8863
H -0.3325 3.3149 1.6154
H -0.7573 1.8344 2.4699

19
C=C(/C=C\C)CC conformer 3, 2.8 kJ/mol
C -0.2995 0.5628 1.5099
C -0.3766 0.1960 0.2242
C 0.5968 -0.7078 -0.4097
C 1.9287 -0.7051 -0.2571
C 2.7421 0.2270 0.5840
C -1.5200 0.6534 -0.6458
C -2.5366 -0.4569 -0.9083
H 0.4749 0.1877 2.1627
H -1.0339 1.2322 1.9380
H 0.1838 -1.4232 -1.1127
H 2.4861 -1.4459 -0.8190
H 2.1878 1.1284 0.8348
H 3.0446 -0.2492 1.5187
H 3.6554 0.5072 0.0602
H -1.1266 1.0165 -1.5978
H -2.0182 1.4938 -0.1617
H -2.9650 -0.8090 0.0291
H -3.3462 -0.0983 -1.5424
H -2.0777 -1.3096 -1.4071

19
C=C(/C=C\C)CC conformer 4, 5.0 kJ/mol
C 1.4531 1.1719 -1.6337
C 0.6421 0.6428 -0.7027
C -0.7993 0.8863 -0.8221
C -1.8147 0.6347 0.0221
C -1.8130 0.0084 1.3871
C 1.2179 -0.2056 0.3991
C 0.9885 -1.6959 0.1480
H 1.0586 1.7519 -2.4570
H 2.5250 1.0392 -1.5841
H -1.0717 1.3892 -1.7439
H -2.7880 0.9681 -0.3190
H -1.1180 -0.8203 1.4793
H -2.8073 -0.3646 1.6241
H -1.5556 0.7436 2.1521
H 2.2894 -0.0139 0.4592
H 0.7946 0.0846 1.3598
H -0.0646 -1.9119 -0.0275
H 1.5387 -2.0152 -0.7359
H 1.3245 -2.2935 0.9950